## Isomers (calculated, gas phase, 298.15 K, from a machine-learned potential, ±1.3 kJ/mol)

### C12H16N2O5

isomer,relative enthalpy (kJ/mol)
COC(=O)[C@]1(C(=O)Oc2cnco2)CC[C@@H](CN)C1,0
COC(=O)[C@]1(C(=O)Oc2cnco2)CC[C@H](CN)C1,1

### C13H15NO4S2

isomer,relative enthalpy (kJ/mol)
O=S(=O)(N[C@H]1C[C@]23CS[C@H]2CO[C@@H]3O1)c1ccccc1,0
O=S(=O)(N[C@H]1C[C@]23CS[C@@H]2CO[C@@H]3O1)c1ccccc1,108

### C4H5BF3NO2

isomer,relative enthalpy (kJ/mol)
OB(O)/C=C/C=N/C(F)(F)F,61
N#C[C@H](CB(O)O)C(F)(F)F,0